Reaction thermochemistry, computed (gas phase, 298.15 K, ±4 kJ/mol):

{"reaction": "CS(=O)(=O)c1ccccn1 + O[N+](=O)[O-] = CS(=O)(=O)c1cccc([N+](=O)[O-])n1 + O", "delta_h_kj_per_mol": -112, "delta_g_kj_per_mol": -106}
{"reaction": "CS(=O)(=O)c1cccnc1 + O[N+](=O)[O-] = CS(=O)(=O)c1cnccc1[N+](=O)[O-] + O", "delta_h_kj_per_mol": -89, "delta_g_kj_per_mol": -82}
{"reaction": "CS(=O)(=O)c1cccnc1-c1ccc(Cl)cc1 + ClCl = CS(=O)(=O)c1ccc(Cl)nc1-c1ccc(Cl)cc1 + Cl", "delta_h_kj_per_mol": -127, "delta_g_kj_per_mol": -124}
{"reaction": "CS(=O)(=O)c1cccnc1-c1ccccc1 + O[N+](=O)[O-] = CS(=O)(=O)c1cccnc1-c1ccc([N+](=O)[O-])cc1 + O", "delta_h_kj_per_mol": -125, "delta_g_kj_per_mol": -118}
{"reaction": "CS(=O)(=O)c1cccnc1Cc1ccccc1 + O[N+](=O)[O-] = CS(=O)(=O)c1cccnc1Cc1cccc([N+](=O)[O-])c1 + O", "delta_h_kj_per_mol": -127, "delta_g_kj_per_mol": -120}
{"reaction": "CS(=O)(=O)c1cccnc1N + ClCl = CS(=O)(=O)c1cc(Cl)cnc1N + Cl", "delta_h_kj_per_mol": -113, "delta_g_kj_per_mol": -112}